Distorted molecules: calculated positions (pm) and forces (nN, ±0.014); atoms in the order of the SMILES, hydrogens last

CS/C=C/C(=O)C[SiH3]

Energy above the relaxed shape: 43 zJ

18
positions, forces
C -70.3 161.9 363.0 0.441 0.725 -0.789
S 71.3 101.9 264.4 -0.644 0.277 0.309
C -6.4 83.3 111.8 1.312 -0.736 -1.678
C 54.8 36.1 -1.5 -1.180 1.250 3.283
C -22.7 30.8 -125.0 -0.410 -1.307 -0.769
O -140.7 62.7 -136.1 1.159 0.177 0.407
C 51.6 -35.0 -237.5 -5.396 -0.704 -2.695
Si 37.1 -224.0 -231.0 -1.418 -0.316 -1.007
H -145.7 85.0 366.8 -0.482 -0.179 -0.143
H -110.3 257.2 321.6 0.548 -1.217 0.579
H -32.1 175.8 463.4 0.054 0.329 0.139
H -109.9 112.1 104.7 -0.396 0.254 -0.032
H 156.6 -0.4 5.3 -0.057 0.136 -0.547
H 151.6 -11.9 -240.7 3.854 1.164 -0.026
H 0.2 -3.5 -334.4 1.248 -0.631 1.791
H 101.0 -275.1 -110.3 0.160 -0.181 0.494
H -108.3 -268.4 -238.4 1.176 0.537 0.326
H 102.7 -286.6 -349.5 0.033 0.422 0.354

CC(C)/C=C/[C@H](O)S

Energy above the relaxed shape: 872 zJ

20
positions, forces
C 116.5 -161.2 -103.8 -3.114 2.421 -2.875
C -15.5 -164.1 -2.4 1.084 27.074 -23.019
C -133.1 -172.8 -96.7 -1.615 -7.224 4.363
C -19.6 -24.3 58.5 3.676 5.621 1.442
C 75.1 96.0 38.8 -15.337 -8.567 9.095
C 40.8 221.4 121.4 8.362 -6.961 1.372
O -60.2 199.1 213.1 -0.104 7.875 1.510
S 37.5 339.1 5.4 -1.743 6.734 -3.762
H 108.1 -80.2 -194.6 -0.431 -2.507 3.838
H 214.8 -142.2 -62.9 0.076 -0.595 0.820
H 108.7 -253.3 -159.4 0.929 -0.893 0.008
H 1.1 -228.4 49.0 4.247 -21.812 18.188
H -148.1 -97.6 -164.8 0.481 2.636 -2.654
H -135.8 -279.0 -140.0 -0.006 2.601 0.079
H -219.0 -171.4 -28.5 -0.591 0.033 -0.542
H -106.0 -13.8 128.7 1.413 0.669 -0.870
H 148.1 74.2 -20.8 7.232 -0.165 -5.182
H 149.4 247.3 169.1 -3.627 -0.799 -0.408
H -67.3 302.4 244.7 -0.773 -6.109 -0.889
H -74.5 297.6 -54.1 -0.159 -0.033 -0.509

C=C(C)C(=O)/C=C\[C@H](O)C(C)(C)C

Energy above the relaxed shape: 1229 zJ

31
positions, forces
C 184.2 -307.8 -201.9 1.996 4.347 8.872
C 77.6 -238.3 -235.5 2.866 2.529 -1.561
C 1.3 -276.2 -351.4 2.339 -2.561 -6.515
C 68.2 -98.3 -190.7 -13.350 -1.438 -3.366
O -45.3 -38.6 -219.0 4.554 -2.001 -0.432
C 140.9 -51.0 -91.2 5.818 10.414 14.427
C 106.2 44.3 32.6 -23.186 -15.393 -25.599
C -55.4 78.6 28.1 6.871 0.617 2.694
O -76.6 178.5 -68.0 -0.786 0.357 3.336
C -70.7 143.6 163.4 -0.308 -1.167 6.260
C -39.8 30.0 271.2 9.110 6.802 -0.346
C 20.8 278.9 209.5 -10.316 -2.872 -11.406
C -217.2 168.7 179.7 -2.408 4.996 3.645
H 242.3 -288.2 -101.0 -1.548 0.455 -3.749
H 203.1 -399.9 -229.9 1.037 -6.895 -3.167
H 13.4 -201.1 -435.6 0.005 -1.113 1.577
H -101.3 -282.1 -339.1 -3.209 -0.355 0.879
H 40.9 -378.8 -396.6 -1.483 3.270 1.720
H 245.6 -63.0 -84.0 1.613 -1.279 -0.660
H 173.2 73.4 77.5 19.141 8.682 13.827
H -109.2 -24.6 25.0 0.896 3.336 -0.695
H -78.7 137.2 -150.9 0.151 -1.944 -3.260
H -47.9 66.4 372.9 -1.140 0.348 0.172
H 83.6 18.4 269.9 -4.936 -0.965 -0.287
H -93.7 -53.4 255.6 -2.343 -4.930 -0.851
H 114.3 267.1 195.1 10.696 -2.785 -0.931
H 3.5 349.9 121.8 -0.844 -0.273 2.692
H 4.6 310.0 301.6 -2.341 2.393 6.374
H -243.9 217.3 282.4 1.271 -1.424 -2.009
H -242.7 255.3 114.6 -0.863 -1.820 -0.339
H -283.4 80.1 180.2 0.697 0.671 -1.301

C=CC[C@H](C=C)C[C@@H](C=C)[N+](=O)[O-]

Energy above the relaxed shape: 106 zJ

28
positions, forces
C -258.3 -0.8 -138.4 0.014 -0.017 0.032
C -206.5 -80.3 -44.7 -0.017 -0.003 0.021
C -79.7 -158.1 -60.8 -0.005 0.013 -0.011
C 22.8 -129.8 51.0 -0.035 -0.017 0.064
C -24.0 -191.6 179.9 0.012 -0.031 -0.017
C -46.9 -128.7 295.1 -0.001 0.028 0.034
C 54.1 18.7 65.9 -0.017 -0.155 -0.087
C 102.4 85.6 -62.2 1.830 1.301 1.561
C 150.1 230.6 -32.0 -12.859 -0.845 -11.992
C 80.4 328.7 -103.9 3.521 -2.211 3.451
N 222.9 9.7 -112.4 -0.179 -0.144 0.079
O 212.6 -48.7 -219.1 0.028 -0.046 -0.095
O 322.4 10.0 -41.6 0.035 -0.007 -0.025
H -350.5 53.0 -122.0 -0.014 0.010 -0.006
H -210.3 10.9 -234.7 0.012 0.000 -0.017
H -257.6 -90.1 50.6 0.008 0.006 -0.029
H -35.5 -137.1 -158.3 -0.004 -0.011 -0.003
H -102.2 -265.1 -59.0 0.009 0.003 -0.004
H 115.0 -181.9 22.8 -0.007 0.005 -0.001
H -40.9 -298.7 175.1 -0.005 -0.010 0.003
H -32.0 -22.3 307.1 -0.004 -0.008 -0.012
H -81.2 -183.3 381.8 0.000 -0.012 0.002
H -35.3 73.2 96.6 -0.014 0.008 -0.007
H 129.9 33.3 142.9 -0.019 -0.038 -0.002
H 29.2 77.0 -142.0 0.127 0.605 0.038
H 219.2 246.6 31.7 7.542 1.782 6.958
H 107.3 431.5 -84.3 -0.206 0.267 -0.191
H 2.1 310.4 -176.4 0.251 -0.474 0.254

C#CC/C=C\N(C)CC(=C)C

Energy above the relaxed shape: 232 zJ

26
positions, forces
C -0.7 129.5 330.4 2.633 10.233 5.797
C -37.2 32.7 275.5 -0.768 -2.712 -0.914
C -72.2 -87.0 209.6 2.844 0.418 -4.869
C 51.7 -167.3 167.6 -0.049 0.512 -3.401
C 106.4 -175.3 40.5 -3.023 1.644 3.684
N 69.5 -101.5 -71.1 1.521 0.781 -1.870
C 137.1 -142.9 -200.7 -6.641 1.533 1.861
C 58.3 47.7 -57.3 -6.163 -4.865 -0.601
C -84.7 101.6 -97.2 3.852 -3.496 -2.347
C -172.5 19.6 -162.0 1.077 4.842 2.625
C -85.6 249.0 -89.1 -1.739 1.097 -2.733
H 22.3 229.6 388.4 -0.877 -4.672 -2.740
H -126.9 -53.3 119.0 -0.072 -1.237 0.636
H -128.7 -146.1 272.0 -2.581 -2.171 1.882
H 98.5 -229.4 240.9 0.093 -0.427 0.629
H 177.2 -252.1 30.3 1.745 -1.193 -0.879
H 126.7 -247.7 -210.3 0.064 -1.618 -0.237
H 233.9 -112.2 -207.4 4.615 1.314 -0.003
H 78.2 -94.0 -280.5 0.557 -0.529 0.396
H 67.6 70.4 42.7 1.069 0.894 3.603
H 132.9 91.8 -112.4 2.601 2.035 -2.250
H -164.6 -84.4 -163.6 0.543 -2.132 -0.256
H -261.5 69.1 -193.0 -1.249 -0.122 -0.682
H -182.8 282.1 -137.2 1.939 0.388 1.309
H 2.0 295.2 -142.2 -1.344 -0.893 0.142
H -72.7 282.8 11.6 -0.648 0.377 1.215

N/N=C\C(N)=O

Energy above the relaxed shape: 29 zJ

11
positions, forces
N -0.9 -155.8 150.1 -1.196 6.556 -3.521
N 81.0 -136.9 45.6 0.178 -2.219 1.960
C 69.9 -37.0 -33.3 0.978 0.340 -1.371
C -33.9 64.5 -29.4 -1.215 0.523 1.278
N -26.8 160.7 -123.2 3.268 -1.073 -2.083
O -123.9 64.5 54.9 0.024 -0.217 -0.026
H 2.3 -239.3 194.8 0.564 -4.279 1.823
H -82.0 -92.0 155.1 0.837 -0.992 0.215
H 146.8 -31.5 -111.4 -0.622 -0.055 0.519
H -88.4 236.7 -122.7 -1.430 1.417 0.261
H 54.5 164.6 -185.6 -1.388 0.000 0.946

CC(=O)CCSC(=O)CP(C)C

Energy above the relaxed shape: 723 zJ

27
positions, forces
C 327.8 -17.7 -23.4 8.977 14.134 -1.962
C 246.6 115.9 -55.3 6.418 4.253 9.075
O 266.8 233.2 -3.1 -0.351 -7.536 -2.705
C 147.2 98.4 -146.4 -10.673 -4.574 -9.777
C 28.8 203.7 -143.5 8.177 1.593 -0.512
S -58.2 207.1 0.2 -0.925 1.013 5.092
C -163.5 75.8 -25.9 1.476 -1.468 -7.987
O -173.7 13.4 -134.1 1.174 1.814 1.603
C -238.1 30.8 80.5 -11.163 5.238 2.800
P -209.5 -110.2 162.1 0.751 -7.550 6.923
C -30.4 -114.6 176.9 3.163 2.650 -1.628
C -236.5 -240.6 44.0 2.938 -5.429 5.691
H 430.4 23.7 35.2 -4.297 -2.132 -2.543
H 356.2 -53.2 -117.5 0.838 -1.384 -2.126
H 285.9 -83.3 31.1 -5.568 -7.097 6.113
H 87.5 -6.0 -153.2 2.782 2.836 1.464
H 192.3 90.2 -253.3 -0.805 0.967 2.446
H -44.8 195.1 -215.1 -1.248 -0.341 -3.715
H 91.6 296.8 -142.1 -2.132 -0.376 -0.721
H -355.2 17.7 52.9 4.021 0.422 -0.020
H -256.5 98.3 166.2 1.185 0.861 -0.895
H 24.2 -103.8 75.5 -1.258 -0.955 2.112
H 4.6 -202.5 231.6 -0.083 0.319 -0.280
H 3.2 -20.3 229.8 -0.613 -1.792 -0.325
H -335.7 -252.8 24.4 -4.465 -0.645 -0.691
H -190.5 -206.9 -37.7 3.173 0.905 -5.951
H -192.5 -346.7 82.8 -1.496 4.270 -1.483

CO[C@](O)(CO)c1ccc(F)cc1

Energy above the relaxed shape: 48 zJ

24
positions, forces
C 203.5 113.6 -106.3 -0.969 -1.361 0.865
O 135.2 -15.2 -126.3 4.321 5.016 -6.655
C 81.3 -73.3 -22.8 -2.370 -1.926 4.028
O 175.2 -93.5 78.8 0.299 -0.396 0.984
C 35.5 -208.3 -77.1 -0.350 -0.529 0.382
O 148.3 -285.0 -115.4 -0.055 0.023 0.016
C -34.7 6.3 32.1 -0.411 -0.184 0.651
C -123.7 67.0 -56.5 0.048 0.008 -0.011
C -233.9 137.3 -9.6 -0.011 0.027 -0.010
C -253.4 145.3 127.1 -0.017 -0.002 -0.004
F -359.6 213.4 173.4 0.002 0.000 -0.001
C -167.4 86.2 217.7 -0.017 0.016 0.029
C -57.6 16.1 169.1 -0.057 0.044 -0.030
H 132.0 186.2 -67.5 0.044 -0.021 -0.023
H 283.8 100.1 -34.0 -0.069 0.009 -0.061
H 244.2 149.5 -200.3 -0.354 -0.675 -0.186
H 227.7 -169.5 50.8 -0.017 0.033 0.036
H -15.4 -263.3 1.6 -0.009 -0.090 -0.025
H -33.0 -192.5 -160.6 0.008 0.020 0.011
H 191.3 -236.2 -186.2 0.015 0.006 -0.035
H -105.4 60.7 -163.0 -0.018 -0.009 0.019
H -303.5 185.5 -76.6 0.003 -0.011 0.010
H -186.5 95.4 323.5 -0.004 0.012 0.016
H 11.7 -30.5 237.5 -0.014 -0.011 -0.009